Computed effects of one substituent (gas phase, 298.15 K, ±2 kJ/mol):

**Bond dissociation enthalpy**

substituent: molecule; product; bond dissociation enthalpy (kJ/mol)
H: indole (c1ccc2[nH]ccc2c1); [c]1cccc2[nH]ccc12 + [H]; 472.7
acetoxy: CC(=O)Oc1c[nH]c2ccccc12; CC(=O)Oc1c[nH]c2ccc[c]c12 + [H]; 475.9
vinyl: C=Cc1c[nH]c2ccccc12; C=Cc1c[nH]c2ccc[c]c12 + [H]; 467.0
isopropyl: CC(C)c1c[nH]c2ccccc12; CC(C)c1c[nH]c2ccc[c]c12 + [H]; 468.8
hydroxy: Oc1c[nH]c2ccccc12; Oc1c[nH]c2ccc[c]c12 + [H]; 471.0
chloro: Clc1c[nH]c2ccccc12; Clc1c[nH]c2ccc[c]c12 + [H]; 477.5
bromo: Brc1c[nH]c2ccccc12; Brc1c[nH]c2ccc[c]c12 + [H]; 477.5
benzyl: c1ccc(Cc2c[nH]c3ccccc23)cc1; [c]1cccc2[nH]cc(Cc3ccccc3)c12 + [H]; 472.3
tert-butyl: CC(C)(C)c1c[nH]c2ccccc12; CC(C)(C)c1c[nH]c2ccc[c]c12 + [H]; 467.6
methylthio: CSc1c[nH]c2ccccc12; CSc1c[nH]c2ccc[c]c12 + [H]; 475.6
methylsulfonyl: CS(=O)(=O)c1c[nH]c2ccccc12; CS(=O)(=O)c1c[nH]c2ccc[c]c12 + [H]; 478.8
nitro: O=[N+]([O-])c1c[nH]c2ccccc12; O=[N+]([O-])c1c[nH]c2ccc[c]c12 + [H]; 481.5
methoxycarbonyl: COC(=O)c1c[nH]c2ccccc12; COC(=O)c1c[nH]c2ccc[c]c12 + [H]; 478.3
mercapto: Sc1c[nH]c2ccccc12; Sc1c[nH]c2ccc[c]c12 + [H]; 476.7
carbamoyl: NC(=O)c1c[nH]c2ccccc12; NC(=O)c1c[nH]c2ccc[c]c12 + [H]; 464.9
hydroxymethyl: OCc1c[nH]c2ccccc12; OCc1c[nH]c2ccc[c]c12 + [H]; 474.6
phenyl: c1ccc(-c2c[nH]c3ccccc23)cc1; [c]1cccc2[nH]cc(-c3ccccc3)c12 + [H]; 470.6
acetyl: CC(=O)c1c[nH]c2ccccc12; CC(=O)c1c[nH]c2ccc[c]c12 + [H]; 473.4
aminomethyl: NCc1c[nH]c2ccccc12; NCc1c[nH]c2ccc[c]c12 + [H]; 470.7
methyl: Cc1c[nH]c2ccccc12; Cc1c[nH]c2ccc[c]c12 + [H]; 472.6

carbamoyl: NC(=O)c1ccc2c([N+](=O)[O-])c[nH]c2c1; NC(=O)c1[c]cc2c([N+](=O)[O-])c[nH]c2c1 + [H]; 465.5
cyclopropyl: O=[N+]([O-])c1c[nH]c2cc(C3CC3)ccc12; O=[N+]([O-])c1c[nH]c2cc(C3CC3)[c]cc12 + [H]; 470.9
nitro: O=[N+]([O-])c1ccc2c([N+](=O)[O-])c[nH]c2c1; O=[N+]([O-])c1[c]cc2c([N+](=O)[O-])c[nH]c2c1 + [H]; 485.2
H: O=[N+]([O-])c1c[nH]c2ccccc12; O=[N+]([O-])c1c[nH]c2cc[c]cc12 + [H]; 474.0
phenyl: O=[N+]([O-])c1c[nH]c2cc(-c3ccccc3)ccc12; O=[N+]([O-])c1c[nH]c2cc(-c3ccccc3)[c]cc12 + [H]; 473.0
methoxycarbonyl: COC(=O)c1ccc2c([N+](=O)[O-])c[nH]c2c1; COC(=O)c1[c]cc2c([N+](=O)[O-])c[nH]c2c1 + [H]; 477.9
methylsulfonyl: CS(=O)(=O)c1ccc2c([N+](=O)[O-])c[nH]c2c1; CS(=O)(=O)c1[c]cc2c([N+](=O)[O-])c[nH]c2c1 + [H]; 480.1
tert-butyl: CC(C)(C)c1ccc2c([N+](=O)[O-])c[nH]c2c1; CC(C)(C)c1[c]cc2c([N+](=O)[O-])c[nH]c2c1 + [H]; 467.9
dimethylamino: CN(C)c1ccc2c([N+](=O)[O-])c[nH]c2c1; CN(C)c1[c]cc2c([N+](=O)[O-])c[nH]c2c1 + [H]; 466.0
acetoxy: CC(=O)Oc1ccc2c([N+](=O)[O-])c[nH]c2c1; CC(=O)Oc1[c]cc2c([N+](=O)[O-])c[nH]c2c1 + [H]; 481.8
acetamido: CC(=O)Nc1ccc2c([N+](=O)[O-])c[nH]c2c1; CC(=O)Nc1[c]cc2c([N+](=O)[O-])c[nH]c2c1 + [H]; 474.6
methyl: Cc1ccc2c([N+](=O)[O-])c[nH]c2c1; Cc1[c]cc2c([N+](=O)[O-])c[nH]c2c1 + [H]; 473.2
vinyl: C=Cc1ccc2c([N+](=O)[O-])c[nH]c2c1; C=Cc1[c]cc2c([N+](=O)[O-])c[nH]c2c1 + [H]; 474.7
methylthio: CSc1ccc2c([N+](=O)[O-])c[nH]c2c1; CSc1[c]cc2c([N+](=O)[O-])c[nH]c2c1 + [H]; 469.5
isopropyl: CC(C)c1ccc2c([N+](=O)[O-])c[nH]c2c1; CC(C)c1[c]cc2c([N+](=O)[O-])c[nH]c2c1 + [H]; 470.7
mercapto: O=[N+]([O-])c1c[nH]c2cc(S)ccc12; O=[N+]([O-])c1c[nH]c2cc(S)[c]cc12 + [H]; 474.1
hydroxymethyl: O=[N+]([O-])c1c[nH]c2cc(CO)ccc12; O=[N+]([O-])c1c[nH]c2cc(CO)[c]cc12 + [H]; 473.6
carboxy: O=C(O)c1ccc2c([N+](=O)[O-])c[nH]c2c1; O=C(O)c1[c]cc2c([N+](=O)[O-])c[nH]c2c1 + [H]; 478.7
cyano: N#Cc1ccc2c([N+](=O)[O-])c[nH]c2c1; N#Cc1[c]cc2c([N+](=O)[O-])c[nH]c2c1 + [H]; 481.6
chloro: O=[N+]([O-])c1c[nH]c2cc(Cl)ccc12; O=[N+]([O-])c1c[nH]c2cc(Cl)[c]cc12 + [H]; 481.1

**Proton affinity**

substituent: molecule; product; proton affinity (kJ/mol)
trifluoromethyl: CN(C)c1ccc(C(F)(F)F)cn1; CN(C)c1ccc(C(F)(F)F)c[nH+]1; 940.8
acetoxy: CC(=O)Oc1ccc(N(C)C)nc1; CC(=O)Oc1ccc(N(C)C)[nH+]c1; 973.0
cyano: CN(C)c1ccc(C#N)cn1; CN(C)c1ccc(C#N)c[nH+]1; 922.2
ethynyl: C#Cc1ccc(N(C)C)nc1; C#Cc1ccc(N(C)C)[nH+]c1; 962.0
dimethylamino: CN(C)c1ccc(N(C)C)nc1; CN(C)c1ccc(N(C)C)[nH+]c1; 998.9
bromo: CN(C)c1ccc(Br)cn1; CN(C)c1ccc(Br)c[nH+]1; 952.7
fluoro: CN(C)c1ccc(F)cn1; CN(C)c1ccc(F)c[nH+]1; 950.5
chloro: CN(C)c1ccc(Cl)cn1; CN(C)c1ccc(Cl)c[nH+]1; 951.5
phenyl: CN(C)c1ccc(-c2ccccc2)cn1; CN(C)c1ccc(-c2ccccc2)c[nH+]1; 982.3
hydroxymethyl: CN(C)c1ccc(CO)cn1; CN(C)c1ccc(CO)c[nH+]1; 985.2
carboxy: CN(C)c1ccc(C(=O)O)cn1; CN(C)c1ccc(C(=O)O)c[nH+]1; 952.5
isopropyl: CC(C)c1ccc(N(C)C)nc1; CC(C)c1ccc(N(C)C)[nH+]c1; 988.9
methylthio: CSc1ccc(N(C)C)nc1; CSc1ccc(N(C)C)[nH+]c1; 970.2
benzyl: CN(C)c1ccc(Cc2ccccc2)cn1; CN(C)c1ccc(Cc2ccccc2)c[nH+]1; 988.6
aminomethyl: CN(C)c1ccc(CN)cn1; CN(C)c1ccc(CN)c[nH+]1; 989.1
methoxycarbonyl: COC(=O)c1ccc(N(C)C)nc1; COC(=O)c1ccc(N(C)C)[nH+]c1; 961.7
nitro: CN(C)c1ccc([N+](=O)[O-])cn1; CN(C)c1ccc([N+](=O)[O-])c[nH+]1; 919.0
acetamido: CC(=O)Nc1ccc(N(C)C)nc1; CC(=O)Nc1ccc(N(C)C)[nH+]c1; 985.9
vinyl: C=Cc1ccc(N(C)C)nc1; C=Cc1ccc(N(C)C)[nH+]c1; 977.1
hydroxy: CN(C)c1ccc(O)cn1; CN(C)c1ccc(O)c[nH+]1; 970.2